# Bond strengths of O=[N+]([O-])c1cscc1[N+](=O)[O-], computed (gas phase, 298.15 K, from a machine-learned potential, ±2 kJ/mol)

| bond | radicals formed | bond dissociation enthalpy (kJ/mol) |
| --- | --- | --- |
| C-N | O=[N+][O-] + O=[N+]([O-])c1[c]csc1 | 279 |
| C-H | O=[N+]([O-])c1[c]scc1[N+](=O)[O-] + [H] | 506 |